Computed reaction energies (isolated molecules, 298.15 K, from a machine-learned potential, ±0.03 eV)

| reaction | ΔH (eV) | Gibbs energy of reaction (eV) | log10 K |
| --- | --- | --- | --- |
| CC(C)(C)c1cccnc1Cl + methane, C → ethane, CC + CC(C)c1cccnc1Cl | 0.046 | -0.034 | 0.6 |
| CC(C)(C)c1cccnc1Cl + nitric acid, O[N+](=O)[O-] → CC(C)(C)c1ccc([N+](=O)[O-])nc1Cl + water, O | -1.209 | -1.150 | 19.4 |